## Bond lengths and angles (computed, isolated molecules, atoms numbered as in the SMILES, hydrogens last)

### O=C(O)c1cccc2[nH]ncc12

| bond | length (Å) |
| --- | --- |
| O1=C2 | 1.206 |
| C2-O3 | 1.349 |
| C2-C4 | 1.478 |
| C4:C5 | 1.383 |
| C5:C6 | 1.409 |
| C6:C7 | 1.379 |
| C7:C8 | 1.400 |
| C8:N9 | 1.358 |
| N9:N10 | 1.352 |
| N10:C11 | 1.320 |
| C11:C12 | 1.424 |
| C12:C4 | 1.410 |
| C12:C8 | 1.406 |

| angle | value (degrees) |
| --- | --- |
| O1-C2-O3 | 122.2 |
| O1-C2-C4 | 124.5 |
| O3-C2-C4 | 113.3 |
| C2-C4-C5 | 122.0 |
| C2-C4-C12 | 119.4 |
| C5-C4-C12 | 118.5 |
| C4-C5-C6 | 121.2 |
| C5-C6-C7 | 121.6 |
| C6-C7-C8 | 117.0 |
| C7-C8-N9 | 131.4 |
| C7-C8-C12 | 122.7 |
| N9-C8-C12 | 105.9 |
| C8-N9-N10 | 112.4 |
| N9-N10-C11 | 106.2 |

### O=C(O)c1nc(B(O)O)c(Cl)n1C(=O)O

| bond | length (Å) |
| --- | --- |
| O1=C2 | 1.213 |
| C2-O3 | 1.317 |
| C2-C4 | 1.482 |
| C4:N5 | 1.310 |
| N5:C6 | 1.377 |
| C6-B7 | 1.573 |
| B7-O8 | 1.354 |
| B7-O9 | 1.352 |
| C6:C10 | 1.374 |
| C10-Cl11 | 1.695 |
| C10:N12 | 1.387 |
| N12-C13 | 1.469 |
| C13=O14 | 1.190 |
| C13-O15 | 1.300 |
| N12:C4 | 1.384 |

| angle | value (degrees) |
| --- | --- |
| O1-C2-O3 | 121.4 |
| O1-C2-C4 | 125.6 |
| O3-C2-C4 | 113.0 |
| C2-C4-N5 | 118.1 |
| C2-C4-N12 | 130.0 |
| N5-C4-N12 | 112.0 |
| C4-N5-C6 | 107.6 |
| N5-C6-B7 | 120.8 |
| N5-C6-C10 | 107.5 |
| B7-C6-C10 | 131.7 |
| C6-B7-O8 | 118.8 |
| C6-B7-O9 | 123.6 |
| O8-B7-O9 | 117.6 |
| C6-C10-Cl11 | 126.0 |